Conformers (computed, gas phase, atoms numbered as in the SMILES, hydrogens last, ±0.4 kJ/mol):

**OCC[C@H]1CC[C@@H]1C(F)(F)F**

conformer	shape	relative energy (kJ/mol)
1	H12-O1-C2-C3 91°; O1-C2-C3-C4 -58°; C2-C3-C4-C5 -169°; C6-C7-C8-F9 69°	0.00
2	H12-O1-C2-C3 180°; O1-C2-C3-C4 62°; C2-C3-C4-C5 67°; C6-C7-C8-F9 -51°	0.89
3	H12-O1-C2-C3 -179°; O1-C2-C3-C4 -179°; C2-C3-C4-C5 69°; C6-C7-C8-F9 -52°	2.98
4	H12-O1-C2-C3 67°; O1-C2-C3-C4 -68°; C2-C3-C4-C5 73°; C6-C7-C8-F9 -172°	3.55
5	H12-O1-C2-C3 -55°; O1-C2-C3-C4 -69°; C2-C3-C4-C5 -59°; C6-C7-C8-F9 -51°	4.54

**C=C[C@H](C)OC/C=C\c1ccc([N+](=O)[O-])cc1**

conformer	shape	relative energy (kJ/mol)
1	C1-C2-C3-C4 -123°; C2-C3-O5-C6 -71°; C3-O5-C6-C7 -174°; O5-C6-C7-C8 -98°; C7-C8-C9-C10 -143°	0.00
2	C1-C2-C3-C4 -119°; C2-C3-O5-C6 -63°; C3-O5-C6-C7 -60°; O5-C6-C7-C8 -84°; C7-C8-C9-C10 -150°	1.51
3	C1-C2-C3-C4 -119°; C2-C3-O5-C6 -67°; C3-O5-C6-C7 -176°; O5-C6-C7-C8 -147°; C7-C8-C9-C10 -35°	1.98
4	C1-C2-C3-C4 -121°; C2-C3-O5-C6 -69°; C3-O5-C6-C7 -69°; O5-C6-C7-C8 -23°; C7-C8-C9-C10 139°	4.75
5	C1-C2-C3-C4 106°; C2-C3-O5-C6 -79°; C3-O5-C6-C7 176°; O5-C6-C7-C8 151°; C7-C8-C9-C10 33°	5.41

**CO[C@H](C)CCF**

conformer	shape	relative energy (kJ/mol)
1	C1-O2-C3-C4 -79°; O2-C3-C5-C6 -63°; C3-C5-C6-F7 -64°	0.00
2	C1-O2-C3-C4 -71°; O2-C3-C5-C6 -58°; C3-C5-C6-F7 -174°	3.94
3	C1-O2-C3-C4 -79°; O2-C3-C5-C6 -179°; C3-C5-C6-F7 58°	5.87
4	C1-O2-C3-C4 -158°; O2-C3-C5-C6 -172°; C3-C5-C6-F7 62°	6.85
5	C1-O2-C3-C4 -157°; O2-C3-C5-C6 61°; C3-C5-C6-F7 79°	7.84

18
CO[C@H](C)CCF conformer 1, 0.00 kJ/mol
C 0.28 1.90 -1.19
O 0.59 1.00 -0.14
C -0.40 -0.00 0.06
C -1.58 0.54 0.84
C 0.29 -1.14 0.79
C 1.40 -1.77 -0.01
F 0.86 -2.37 -1.16
H 1.11 2.59 -1.27
H 0.16 1.37 -2.13
H -0.64 2.46 -0.98
H -0.74 -0.36 -0.92
H -2.05 1.37 0.33
H -1.25 0.88 1.82
H -2.33 -0.24 0.98
H -0.44 -1.90 1.06
H 0.72 -0.74 1.72
H 2.12 -1.02 -0.34
H 1.90 -2.55 0.55

18
CO[C@H](C)CCF conformer 2, 3.94 kJ/mol
C 2.21 0.08 0.51
O 1.09 0.08 -0.34
C -0.13 -0.22 0.32
C -0.22 -1.67 0.74
C -1.24 0.14 -0.65
C -1.18 1.59 -1.07
F -2.29 1.90 -1.84
H 3.06 0.44 -0.07
H 2.05 0.74 1.37
H 2.45 -0.92 0.88
H -0.21 0.43 1.21
H 0.56 -1.93 1.46
H -0.11 -2.31 -0.13
H -1.18 -1.87 1.21
H -2.20 -0.05 -0.18
H -1.17 -0.49 -1.53
H -1.20 2.26 -0.20
H -0.29 1.81 -1.66

18
CO[C@H](C)CCF conformer 3, 5.87 kJ/mol
C -0.44 -0.53 -2.47
O -0.35 0.45 -1.46
C 0.03 -0.09 -0.20
C -1.15 -0.74 0.50
C 0.60 1.08 0.59
C 1.09 0.72 1.97
F 2.07 -0.27 1.88
H -0.71 -0.01 -3.38
H -1.21 -1.28 -2.25
H 0.51 -1.04 -2.61
H 0.82 -0.83 -0.35
H -1.90 0.01 0.75
H -1.61 -1.49 -0.13
H -0.84 -1.24 1.42
H -0.17 1.85 0.68
H 1.42 1.51 0.01
H 1.54 1.58 2.46
H 0.29 0.32 2.59

18
CO[C@H](C)CCF conformer 4, 6.85 kJ/mol
C 1.46 0.73 -1.80
O 0.11 0.40 -1.59
C -0.12 -0.31 -0.38
C -1.43 -1.04 -0.55
C -0.14 0.66 0.81
C -0.19 -0.03 2.15
F 0.95 -0.81 2.32
H 1.52 1.19 -2.78
H 2.09 -0.17 -1.79
H 1.84 1.43 -1.06
H 0.69 -1.03 -0.24
H -2.24 -0.32 -0.72
H -1.38 -1.70 -1.41
H -1.67 -1.63 0.33
H -1.00 1.31 0.72
H 0.75 1.29 0.78
H -0.21 0.70 2.96
H -1.05 -0.69 2.25

**C#C[C@]12C[C@H](N(C)COCC)C[C@H]1[C@@H](NC)C[C@@H]2O**

conformer	shape	relative energy (kJ/mol)
1	C4-C5-N6-C7 -178°; C5-N6-C8-O9 60°; N6-C8-O9-C10 -179°; C8-O9-C10-C11 180°; C13-C14-N15-C16 -69°	0.00
2	C4-C5-N6-C7 63°; C5-N6-C8-O9 -60°; N6-C8-O9-C10 165°; C8-O9-C10-C11 73°; C13-C14-N15-C16 -174°	11.01
3	C4-C5-N6-C7 60°; C5-N6-C8-O9 -61°; N6-C8-O9-C10 -117°; C8-O9-C10-C11 -79°; C13-C14-N15-C16 -171°	14.97
4	C4-C5-N6-C7 -46°; C5-N6-C8-O9 -69°; N6-C8-O9-C10 -172°; C8-O9-C10-C11 -76°; C13-C14-N15-C16 -100°	15.39
5	C4-C5-N6-C7 65°; C5-N6-C8-O9 -62°; N6-C8-O9-C10 -179°; C8-O9-C10-C11 -78°; C13-C14-N15-C16 -100°	22.40